Bonds broken and formed, computed (isolated molecules, 298.15 K, bond dissociation enthalpies in kcal/mol, ±0.6 kcal/mol)

O=C(CCCO)SCc1ccco1 + chloromethane, CCl → 1-propanol, CCCO + O=C(CCl)SCc1ccco1: ΔH 6.2 kcal/mol
  broken: C-C in O=C(CCCO)SCc1ccco1 86.9, C-Cl in chloromethane, CCl 83.6
  formed: C-C in 1-propanol, CCCO 89.7, C-Cl in O=C(CCl)SCc1ccco1 74.6